**Electron affinities of radicals (calculated, gas phase, 298.15 K, ±3 kJ/mol)**

{"radical": "O=[N+]([O-])c1ccc(C2=CC[CH]S2(=O)=O)cc1", "anion": "O=[N+]([O-])c1ccc(C2=CC[CH-]S2(=O)=O)cc1", "electron_affinity_kj_per_mol": 223}
{"radical": "CCC1CSC(NC(=O)c2ccc(CC[O])cn2)CC(C(C)C)C1", "anion": "CCC1CSC(NC(=O)c2ccc(CC[O-])cn2)CC(C(C)C)C1", "electron_affinity_kj_per_mol": 237}
{"radical": "C#CC[N]C(=O)NCC#C", "anion": "C#CC[N-]C(=O)NCC#C", "electron_affinity_kj_per_mol": 273}
{"radical": "CCC1CSC([N]C(=O)c2ccc(CCO)cn2)CC(C(C)C)C1", "anion": "CCC1CSC([N-]C(=O)c2ccc(CCO)cn2)CC(C(C)C)C1", "electron_affinity_kj_per_mol": 306}
{"radical": "[C]#CCNC(=O)NCC#C", "anion": "[C-]#CCNC(=O)NCC#C", "electron_affinity_kj_per_mol": 348}